**Heats of reaction (calculated, gas phase, 298.15 K, ±0.6 kcal/mol)**

| reaction | type | heat of reaction (kcal/mol) |
| --- | --- | --- |
| CC(C)c1ccc(C#N)nn1 + methane, C = ethane, CC + CCc1ccc(C#N)nn1 | exchange of groups with methane | 4.1 |
| CC(C)c1ccc(C#N)nn1 + methane, C = propane, CCC + Cc1ccc(C#N)nn1 | exchange of groups with methane | 4.2 |
| CC(C)c1ccc(C#N)nn1 + chlorine, ClCl = CC(CCl)c1ccc(C#N)nn1 + hydrogen chloride, Cl | chlorination of a saturated carbon | -28.8 |
| CC(C)c1ccc(C#N)nn1 + water, O = CC(C)c1ccc(C(N)=O)nn1 | addition of water to the C≡N bond | -26.0 |
| CC(C)c1ccc(C#N)nn1 + chlorine, ClCl = CC(C)c1cc(Cl)c(C#N)nn1 + hydrogen chloride, Cl | chlorination of the aromatic ring | -26.8 |
| CC(C)c1ccc(C#N)nn1 + chlorine, ClCl = CC(C)(Cl)c1ccc(C#N)nn1 + hydrogen chloride, Cl | chlorination of a saturated carbon | -30.4 |
| CC(C)c1ccc(C#N)nn1 + nitric acid, O[N+](=O)[O-] = CC(C)c1cc([N+](=O)[O-])c(C#N)nn1 + water, O | nitration of the aromatic ring with nitric acid | -20.1 |
| CC(C)c1ccc(C#N)nn1 + chlorine, ClCl = CC(C)c1nnc(C#N)cc1Cl + hydrogen chloride, Cl | chlorination of the aromatic ring | -27.3 |
| NC1CCN([N+](=O)[O-])C1 + chlorine, ClCl = NC1(Cl)CCN([N+](=O)[O-])C1 + hydrogen chloride, Cl | chlorination of a saturated carbon | -35.1 |
| NC1CCN([N+](=O)[O-])C1 + chlorine, ClCl = NC1CCN([N+](=O)[O-])C1Cl + hydrogen chloride, Cl | chlorination of a saturated carbon | -31.9 |
| CC(=O)OCC(C)(C)Br + water, O = acetic acid, CC(=O)O + CC(C)(Br)CO | hydrolysis of the C(=O)-O bond | 1.9 |
| CC(=O)OCC(C)(C)Br + ammonia, N = CC(=O)OCC(C)(C)N + hydrogen bromide, Br | exchange of bromine for amino | 3.8 |
| CC(=O)OCC(C)(C)Br + methane, C = ethane, CC + CC(C)(Br)COC=O | exchange of groups with methane | 10.1 |
| CC(=O)OCC(C)(C)Br + hydrogen chloride, Cl = CC(=O)OCC(C)(C)Cl + hydrogen bromide, Br | exchange of bromine for chlorine | 1.6 |
| CC(=O)OCC(C)(C)Br + chlorine, ClCl = CC(=O)OCC(C)(Br)CCl + hydrogen chloride, Cl | chlorination of a saturated carbon | -27.6 |
| CC(=O)OCC(C)(C)Br + methane, C = CC(C)(C)Br + methyl acetate, COC(C)=O | exchange of groups with methane | 4.0 |
| CC(=O)OCC(C)(C)Br = CC(=O)OC=C(C)C + hydrogen bromide, Br | loss of hydrogen bromide | 16.9 |
| CC(=O)OCC(C)(C)Br = C=C(C)COC(C)=O + hydrogen bromide, Br | loss of hydrogen bromide | 19.5 |
| C=C(C1CC1)C(F)(F)F + hydrogen bromide, Br = CC(Br)(C1CC1)C(F)(F)F | addition of hydrogen bromide to the C=C bond | -16.9 |
| C=C(C1CC1)C(F)(F)F + water, O = OCC(C1CC1)C(F)(F)F | addition of water to the C=C bond | -9.5 |
| C=C(C1CC1)C(F)(F)F + bromine, BrBr = FC(F)(F)C(Br)(CBr)C1CC1 | addition of bromine to the C=C bond | -23.3 |
| C=C(C1CC1)C(F)(F)F + chlorine, ClCl = C=C(C(F)(F)F)C1(Cl)CC1 + hydrogen chloride, Cl | chlorination of a saturated carbon | -26.1 |
| C=C(C1CC1)C(F)(F)F + 1,3-butadiene, C=CC=C = FC(F)(F)C1(C2CC2)CC=CCC1 | Diels-Alder reaction with 1,3-butadiene | -40.4 |
| C=C(C1CC1)C(F)(F)F + hydrogen chloride, Cl = CC(Cl)(C1CC1)C(F)(F)F | addition of hydrogen chloride to the C=C bond | -15.6 |
| C=C(C1CC1)C(F)(F)F + hydrogen bromide, Br = FC(F)(F)C(CBr)C1CC1 | addition of hydrogen bromide to the C=C bond | -16.1 |
| C=C(C1CC1)C(F)(F)F + hydrogen, [H][H] = C=C(CCC)C(F)(F)F | opening of the three-membered ring with hydrogen | -36.3 |